## Calculated vibrations (isolated molecules, harmonic)

### C/C(=C/CCO)B(O)O, C5H11BO3

Vibrational wavenumbers, cm⁻¹: 36, 51, 111, 116, 205, 222, 286, 292, 300, 334, 370, 425, 472, 524, 589, 597, 680, 702, 801, 887, 955, 1018, 1035, 1045, 1063, 1070, 1086, 1101, 1141, 1219, 1298, 1320, 1333, 1386, 1392, 1415, 1421, 1445, 1497, 1501, 1509, 1518, 1680, 3012, 3034, 3062, 3067, 3094, 3103, 3113, 3130, 3842, 3845, 3891
Zero-point energy: 105.3 kcal/mol
Entropy at 298.15 K (vibrations below 60 cm^-1 counted as 60): 423.9 J/(mol K)
Rotational constants (GHz): 2.553, 0.906, 0.711

### C/C(=C\CCO)B(O)O, C5H11BO3

Vibrational wavenumbers, cm⁻¹: 14, 27, 80, 92, 124, 196, 247, 270, 297, 362, 397, 428, 496, 519, 535, 598, 680, 714, 854, 879, 914, 974, 1012, 1034, 1059, 1073, 1097, 1107, 1160, 1218, 1251, 1310, 1354, 1387, 1405, 1408, 1431, 1451, 1474, 1490, 1499, 1529, 1695, 3010, 3035, 3044, 3057, 3102, 3111, 3126, 3138, 3857, 3863, 3889
Zero-point energy: 104.9 kcal/mol
Entropy at 298.15 K (vibrations below 60 cm^-1 counted as 60): 435.0 J/(mol K)
Rotational constants (GHz): 2.818, 0.778, 0.633

### C/C(=C\CCO)CCl, C6H11ClO

Vibrational wavenumbers, cm⁻¹: 47, 63, 95, 123, 174, 210, 288, 357, 366, 397, 451, 532, 553, 723, 800, 867, 885, 927, 935, 1007, 1056, 1066, 1088, 1123, 1191, 1195, 1224, 1268, 1302, 1348, 1386, 1392, 1424, 1432, 1482, 1486, 1496, 1510, 1518, 1720, 3010, 3036, 3050, 3087, 3098, 3105, 3113, 3132, 3158, 3159, 3801
Zero-point energy: 101.9 kcal/mol
Entropy at 298.15 K (vibrations below 60 cm^-1 counted as 60): 411.6 J/(mol K)
Rotational constants (GHz): 2.707, 0.852, 0.789

### C/C(=C/CCO)c1ccc(C)cc1, C12H16O

Vibrational wavenumbers, cm⁻¹: 13, 45, 69, 84, 90, 153, 173, 199, 225, 263, 315, 342, 362, 384, 414, 441, 481, 518, 566, 588, 654, 676, 737, 816, 832, 846, 862, 883, 916, 968, 977, 997, 1009, 1039, 1060, 1064, 1067, 1082, 1101, 1137, 1140, 1202, 1209, 1232, 1246, 1274, 1307, 1344, 1352, 1386, 1404, 1415, 1418, 1427, 1436, 1484, 1486, 1496, 1499, 1501, 1519, 1556, 1611, 1663, 1707, 3006, 3028, 3032, 3038, 3095, 3104, 3105, 3111, 3121, 3125, 3127, 3169, 3170, 3188, 3196, 3805
Zero-point energy: 157.5 kcal/mol
Entropy at 298.15 K (vibrations below 60 cm^-1 counted as 60): 486.9 J/(mol K)
Rotational constants (GHz): 1.274, 0.474, 0.382

### C/C(=C\CCl)C(C)(C)C, C8H15Cl

Vibrational wavenumbers, cm⁻¹: 23, 58, 94, 120, 204, 244, 268, 286, 308, 337, 348, 379, 385, 436, 476, 533, 560, 695, 710, 843, 888, 937, 946, 956, 961, 989, 1037, 1047, 1066, 1114, 1142, 1215, 1243, 1256, 1284, 1314, 1374, 1398, 1405, 1420, 1430, 1483, 1489, 1490, 1496, 1502, 1510, 1516, 1526, 1530, 1705, 3030, 3031, 3035, 3045, 3104, 3105, 3107, 3110, 3111, 3114, 3117, 3121, 3142, 3172, 3200
Zero-point energy: 133.7 kcal/mol
Entropy at 298.15 K (vibrations below 60 cm^-1 counted as 60): 436.4 J/(mol K)
Rotational constants (GHz): 2.460, 0.651, 0.619

### C/C(=C/CCl)C(N)=O, C5H8ClNO

Vibrational wavenumbers, cm⁻¹: 53, 91, 121, 178, 231, 259, 293, 342, 383, 435, 547, 596, 621, 701, 734, 783, 888, 911, 1021, 1069, 1102, 1121, 1155, 1243, 1288, 1332, 1413, 1431, 1481, 1497, 1501, 1632, 1701, 1753, 3044, 3113, 3114, 3142, 3158, 3182, 3577, 3718
Zero-point energy: 80.0 kcal/mol
Entropy at 298.15 K (vibrations below 60 cm^-1 counted as 60): 395.2 J/(mol K)
Rotational constants (GHz): 2.852, 1.031, 0.844